**Bond dissociation enthalpies (computed, isolated molecules, 298.15 K, some bonds left out, ±0.5 kcal/mol)**

CC(=O)OC1COC(S(C)(=O)=O)C1

bond,radicals formed,bond dissociation enthalpy (kcal/mol)
C-C,methyl radical ([CH3]) + CS(=O)(=O)C1CC(O[C]=O)CO1,95.0
C-O,acetyl radical (C[C]=O) + CS(=O)(=O)C1CC([O])CO1,100.8
C-O,CC([O])=O + CS(=O)(=O)C1C[CH]CO1,88.9
C-S,CC(=O)OC1C[CH]OC1 + C[S](=O)=O,68.4
C-S,CC(=O)OC1COC([S](=O)=O)C1 + methyl radical ([CH3]),71.3
C-H,[CH2]C(=O)OC1COC(S(C)(=O)=O)C1 + hydrogen atom ([H]),98.6
C-H,CC(=O)O[C]1COC(S(C)(=O)=O)C1 + hydrogen atom ([H]),99.7
C-H,CC(=O)OC1[CH]OC(S(C)(=O)=O)C1 + hydrogen atom ([H]),96.6
C-H,CC(=O)OC1CO[C](S(C)(=O)=O)C1 + hydrogen atom ([H]),95.8
C-H,[CH2]S(=O)(=O)C1CC(OC(C)=O)CO1 + hydrogen atom ([H]),104.7
C-H,CC(=O)OC1[CH]C(S(C)(=O)=O)OC1 + hydrogen atom ([H]),99.6

CC(=O)NC(C)CBr

bond,radicals formed,bond dissociation enthalpy (kcal/mol)
C-C,methyl radical ([CH3]) + CC(CBr)N[C]=O,89.1
C-N,acetyl radical (C[C]=O) + CC([NH])CBr,97.7
C-N,CC([NH])=O + C[CH]CBr,93.3
C-C,CC(=O)N[CH]CBr + methyl radical ([CH3]),81.5
C-C,C[CH]NC(C)=O + [CH2]Br,84.9
C-Br,[CH2]C(C)NC(C)=O + bromine atom ([Br]),72.6
C-H,[CH2]C(=O)NC(C)CBr + hydrogen atom ([H]),98.8
N-H,CC(=O)[N]C(C)CBr + hydrogen atom ([H]),108.6
C-H,C[C](CBr)NC(C)=O + hydrogen atom ([H]),90.7
C-H,[CH2]C(CBr)NC(C)=O + hydrogen atom ([H]),102.5
C-H,CC(=O)NC(C)[CH]Br + hydrogen atom ([H]),100.6

CC(=O)Oc1csc(OC(C)=O)n1

bond,radicals formed,bond dissociation enthalpy (kcal/mol)
C-C,methyl radical ([CH3]) + CC(=O)Oc1nc(O[C]=O)cs1,94.8
C-O,acetyl radical (C[C]=O) + CC(=O)Oc1nc([O])cs1,70.6
C-O,CC([O])=O + CC(=O)Oc1n[c]cs1,102.3
C-O,CC(=O)Oc1cs[c]n1 + CC([O])=O,97.9
C-O,CC(=O)Oc1csc([O])n1 + acetyl radical (C[C]=O),62.5
C-C,CC(=O)Oc1csc(O[C]=O)n1 + methyl radical ([CH3]),94.4
C-H,[CH2]C(=O)Oc1csc(OC(C)=O)n1 + hydrogen atom ([H]),98.2
C-H,CC(=O)Oc1[c]sc(OC(C)=O)n1 + hydrogen atom ([H]),118.5
C-H,[CH2]C(=O)Oc1nc(OC(C)=O)cs1 + hydrogen atom ([H]),98.7

CC(C)CNC(=O)C(C)N

bond,radicals formed,bond dissociation enthalpy (kcal/mol)
C-C,methyl radical ([CH3]) + C[CH]CNC(=O)C(C)N,89.4
C-C,isopropyl radical (C[CH]C) + [CH2]NC(=O)C(C)N,81.8
C-N,[CH2]C(C)C + CC(N)C([NH])=O,98.8
C-N,CC(C)C[NH] + CC(N)[C]=O,98.2
C-C,CC(C)CN[C]=O + C[CH]N,82.7
C-C,CC(C)CNC(=O)[CH]N + methyl radical ([CH3]),78.7
C-N,C[CH]C(=O)NCC(C)C + amino radical ([NH2]),82.5
C-H,[CH2]C(C)CNC(=O)C(C)N + hydrogen atom ([H]),101.9
C-H,C[C](C)CNC(=O)C(C)N + hydrogen atom ([H]),97.5
C-H,CC(C)[CH]NC(=O)C(C)N + hydrogen atom ([H]),93.7
N-H,CC(C)C[N]C(=O)C(C)N + hydrogen atom ([H]),109.0
C-H,C[C](N)C(=O)NCC(C)C + hydrogen atom ([H]),86.1
C-H,[CH2]C(N)C(=O)NCC(C)C + hydrogen atom ([H]),102.1
N-H,CC(C)CNC(=O)C(C)[NH] + hydrogen atom ([H]),100.4

CC(C)c1cc(O)ccn1

bond,radicals formed,bond dissociation enthalpy (kcal/mol)
C-C,methyl radical ([CH3]) + C[CH]c1cc(O)ccn1,77.6
C-C,isopropyl radical (C[CH]C) + Oc1c[c]ncc1,98.1
C-O,CC(C)c1c[c]ccn1 + hydroxyl radical ([OH]),112.3
C-H,[CH2]C(C)c1cc(O)ccn1 + hydrogen atom ([H]),102.4
C-H,C[C](C)c1cc(O)ccn1 + hydrogen atom ([H]),86.9
C-H,CC(C)c1[c]c(O)ccn1 + hydrogen atom ([H]),113.4
O-H,CC(C)c1cc([O])ccn1 + hydrogen atom ([H]),94.0
C-H,CC(C)c1cc(O)[c]cn1 + hydrogen atom ([H]),114.2
C-H,CC(C)c1cc(O)c[c]n1 + hydrogen atom ([H]),106.8

O=C(O)CN1C=CC=CC1

bond,radicals formed,bond dissociation enthalpy (kcal/mol)
C-O,O=[C]CN1C=CC=CC1 + hydroxyl radical ([OH]),107.7
C-C,O=[C]O + [CH2]N1C=CC=CC1,80.6
C-N,[CH2]C(=O)O + C1=CC[N]C=C1,56.0
C-H,O=C(O)[CH]N1C=CC=CC1 + hydrogen atom ([H]),79.2
C-H,O=C(O)CN1[C]=CC=CC1 + hydrogen atom ([H]),108.1
C-H,O=C(O)CN1C=[C]C=CC1 + hydrogen atom ([H]),115.9
C-H,O=C(O)CN1C=C[C]=CC1 + hydrogen atom ([H]),111.2
C-H,O=C(O)CN1C=CC=[C]C1 + hydrogen atom ([H]),112.0
C-H,O=C(O)CN1[CH]C=CC=C1 + hydrogen atom ([H]),69.3

COCCCON=O

bond,radicals formed,bond dissociation enthalpy (kcal/mol)
C-O,methyl radical ([CH3]) + [O]CCCON=O,84.4
C-O,methoxy radical (C[O]) + [CH2]CCON=O,86.8
C-C,[CH2]OC + [CH2]CON=O,88.3
C-C,[CH2]COC + [CH2]ON=O,89.4
C-O,[CH2]CCOC + [O]N=O,61.1
N-O,COCCC[O] + [N]=O,41.6
C-H,[CH2]OCCCON=O + hydrogen atom ([H]),96.6
C-H,CO[CH]CCON=O + hydrogen atom ([H]),95.0
C-H,COC[CH]CON=O + hydrogen atom ([H]),101.3
C-H,COCC[CH]ON=O + hydrogen atom ([H]),97.2